Acidities (computed, gas phase, 298.15 K, ±0.6 kcal/mol):

**COC(=O)c1cccc(OCC(C)=O)c1**

ion formed,atom,deprotonation enthalpy (kcal/mol)
COC(=O)c1cccc(O[CH-]C(C)=O)c1,C,354.7
[CH2-]C(=O)COc1cccc(C(=O)OC)c1,C,356.6

**COC(=O)c1cccc(OCCN)c1**

ion formed,atom,deprotonation enthalpy (kcal/mol)
COC(=O)c1cccc(OCC[NH-])c1,N,384.7

**COC(=O)c1cccc(OCS(C)(=O)=O)c1**

ion formed,atom,deprotonation enthalpy (kcal/mol)
COC(=O)c1cccc(O[CH-]S(C)(=O)=O)c1,C,356.1
[CH2-]S(=O)(=O)COc1cccc(C(=O)OC)c1,C,357.6

**COC(=O)c1cccc(OC[N+](=O)[O-])c1**

ion formed,atom,deprotonation enthalpy (kcal/mol)
COC(=O)c1cccc(O[CH-][N+](=O)[O-])c1,C,347.0

**COCOc1cccc(C(=O)O)c1**

ion formed,atom,deprotonation enthalpy (kcal/mol)
COCOc1cccc(C(=O)[O-])c1,O,339.8